## Bond strengths, computed (isolated molecules, 298.15 K, from a machine-learned potential, ±0.5 kcal/mol)

### Clc1cccc(Cc2ccccc2)n1

| bond | radicals formed | bond dissociation enthalpy (kcal/mol) |
| --- | --- | --- |
| C-Cl | chlorine atom, [Cl] + [c]1cccc(Cc2ccccc2)n1 | 93.1 |
| C-C | Clc1ccc[c]n1 + benzyl radical, [CH2]c1ccccc1 | 88.6 |
| C-C | [CH2]c1cccc(Cl)n1 + phenyl radical, [c]1ccccc1 | 91.7 |
| C-H | Clc1[c]ccc(Cc2ccccc2)n1 + hydrogen atom, [H] | 114.9 |
| C-H | Clc1c[c]cc(Cc2ccccc2)n1 + hydrogen atom, [H] | 112.4 |
| C-H | Clc1cc[c]c(Cc2ccccc2)n1 + hydrogen atom, [H] | 114.0 |
| C-H | Clc1cccc([CH]c2ccccc2)n1 + hydrogen atom, [H] | 81.5 |
| C-H | Clc1cccc(Cc2[c]cccc2)n1 + hydrogen atom, [H] | 113.5 |
| C-H | Clc1cccc(Cc2c[c]ccc2)n1 + hydrogen atom, [H] | 112.5 |
| C-H | Clc1cccc(Cc2cc[c]cc2)n1 + hydrogen atom, [H] | 112.9 |

### FC(F)(F)c1cccc(C(F)(F)F)n1

| bond | radicals formed | bond dissociation enthalpy (kcal/mol) |
| --- | --- | --- |
| C-F | fluorine atom, [F] + F[C](F)c1cccc(C(F)(F)F)n1 | 118.3 |
| C-C | F[C](F)F + FC(F)(F)c1ccc[c]n1 | 103.8 |
| C-H | FC(F)(F)c1[c]ccc(C(F)(F)F)n1 + hydrogen atom, [H] | 115.2 |
| C-H | FC(F)(F)c1c[c]cc(C(F)(F)F)n1 + hydrogen atom, [H] | 113.5 |

### FC(F)(F)c1cccc(Cl)n1

| bond | radicals formed | bond dissociation enthalpy (kcal/mol) |
| --- | --- | --- |
| C-F | fluorine atom, [F] + F[C](F)c1cccc(Cl)n1 | 127.6 |
| C-C | F[C](F)F + Clc1ccc[c]n1 | 104.3 |
| C-Cl | FC(F)(F)c1ccc[c]n1 + chlorine atom, [Cl] | 92.8 |
| C-H | FC(F)(F)c1[c]ccc(Cl)n1 + hydrogen atom, [H] | 115.5 |
| C-H | FC(F)(F)c1c[c]cc(Cl)n1 + hydrogen atom, [H] | 113.3 |
| C-H | FC(F)(F)c1cc[c]c(Cl)n1 + hydrogen atom, [H] | 115.1 |

### FC(F)(F)c1cccc(S)n1

| bond | radicals formed | bond dissociation enthalpy (kcal/mol) |
| --- | --- | --- |
| C-F | fluorine atom, [F] + F[C](F)c1cccc(S)n1 | 118.6 |
| C-C | F[C](F)F + Sc1ccc[c]n1 | 104.6 |
| C-S | FC(F)(F)c1ccc[c]n1 + sulfanyl radical, [SH] | 85.7 |
| C-H | FC(F)(F)c1[c]ccc(S)n1 + hydrogen atom, [H] | 115.4 |
| C-H | FC(F)(F)c1c[c]cc(S)n1 + hydrogen atom, [H] | 112.9 |
| C-H | FC(F)(F)c1cc[c]c(S)n1 + hydrogen atom, [H] | 114.2 |
| S-H | FC(F)(F)c1cccc([S])n1 + hydrogen atom, [H] | 87.5 |

### Fc1cccc(-c2ccccc2)n1

| bond | radicals formed | bond dissociation enthalpy (kcal/mol) |
| --- | --- | --- |
| C-F | fluorine atom, [F] + [c]1cccc(-c2ccccc2)n1 | 126.1 |
| C-C | Fc1ccc[c]n1 + phenyl radical, [c]1ccccc1 | 115.7 |
| C-H | Fc1[c]ccc(-c2ccccc2)n1 + hydrogen atom, [H] | 115.5 |
| C-H | Fc1c[c]cc(-c2ccccc2)n1 + hydrogen atom, [H] | 112.9 |
| C-H | Fc1cc[c]c(-c2ccccc2)n1 + hydrogen atom, [H] | 113.3 |
| C-H | Fc1cccc(-c2[c]cccc2)n1 + hydrogen atom, [H] | 111.4 |
| C-H | Fc1cccc(-c2c[c]ccc2)n1 + hydrogen atom, [H] | 112.7 |
| C-H | Fc1cccc(-c2cc[c]cc2)n1 + hydrogen atom, [H] | 112.9 |

### Fc1cccc(C(F)(F)F)n1

| bond | radicals formed | bond dissociation enthalpy (kcal/mol) |
| --- | --- | --- |
| C-F | fluorine atom, [F] + FC(F)(F)c1ccc[c]n1 | 126.3 |
| C-C | Fc1ccc[c]n1 + F[C](F)F | 104.8 |
| C-F | F[C](F)c1cccc(F)n1 + fluorine atom, [F] | 118.0 |
| C-H | Fc1[c]ccc(C(F)(F)F)n1 + hydrogen atom, [H] | 115.7 |
| C-H | Fc1c[c]cc(C(F)(F)F)n1 + hydrogen atom, [H] | 113.6 |
| C-H | Fc1cc[c]c(C(F)(F)F)n1 + hydrogen atom, [H] | 116.0 |

### Fc1cccc(C2CC2)n1

| bond | radicals formed | bond dissociation enthalpy (kcal/mol) |
| --- | --- | --- |
| C-F | fluorine atom, [F] + [c]1cccc(C2CC2)n1 | 126.3 |
| C-C | Fc1ccc[c]n1 + [CH]1CC1 | 110.7 |
| C-H | Fc1[c]ccc(C2CC2)n1 + hydrogen atom, [H] | 115.5 |
| C-H | Fc1c[c]cc(C2CC2)n1 + hydrogen atom, [H] | 110.8 |
| C-H | Fc1cc[c]c(C2CC2)n1 + hydrogen atom, [H] | 112.6 |
| C-H | Fc1cccc([C]2CC2)n1 + hydrogen atom, [H] | 99.0 |
| C-H | Fc1cccc(C2[CH]C2)n1 + hydrogen atom, [H] | 107.0 |

### Fc1cccc(Cc2ccccc2)n1

| bond | radicals formed | bond dissociation enthalpy (kcal/mol) |
| --- | --- | --- |
| C-F | fluorine atom, [F] + [c]1cccc(Cc2ccccc2)n1 | 126.3 |
| C-C | Fc1ccc[c]n1 + benzyl radical, [CH2]c1ccccc1 | 88.8 |
| C-C | [CH2]c1cccc(F)n1 + phenyl radical, [c]1ccccc1 | 91.3 |
| C-H | Fc1[c]ccc(Cc2ccccc2)n1 + hydrogen atom, [H] | 115.4 |
| C-H | Fc1c[c]cc(Cc2ccccc2)n1 + hydrogen atom, [H] | 112.7 |
| C-H | Fc1cc[c]c(Cc2ccccc2)n1 + hydrogen atom, [H] | 114.4 |
| C-H | Fc1cccc([CH]c2ccccc2)n1 + hydrogen atom, [H] | 81.2 |
| C-H | Fc1cccc(Cc2[c]cccc2)n1 + hydrogen atom, [H] | 112.4 |
| C-H | Fc1cccc(Cc2c[c]ccc2)n1 + hydrogen atom, [H] | 112.5 |
| C-H | Fc1cccc(Cc2cc[c]cc2)n1 + hydrogen atom, [H] | 112.9 |